Calculated enthalpies of isomers (isolated molecules, 298.15 K)

C7H8N4O5S (±0.7 kcal/mol)

isomer: ΔH relative to the lowest isomer listed (kcal/mol)
NS(=O)(=O)c1nccc(N/C=N\O)c1C(=O)O: 0.0
CS(=O)(=O)c1c(C(N)=O)ncnc1C(=O)NO: 4.4
COC(=O)/C=C/c1nc(O)nnc1S(N)(=O)=O: 6.2

C10H17NO (±0.2 kcal/mol)

NC[C@H]1CC[C@@H](C2CCC2)C1=O: 0.0
NC[C@H]1CC[C@H](C2CCC2)C1=O: 0.1

C7H12ClN (±0.4 kcal/mol)

CCCC[C@H](Cl)CC#N: 0.0
N[C@H]1CCC=C[C@@H]1CCl: 5.7
NC[C@H]1C[C@H]1/C=C/CCl: 33.5
CC#C[C@H](Cl)CCCN: 38.1
CN(C)/C(=C/Cl)C1CC1: 42.7
CN(C)[C@H]1C=C(CCl)C1: 44.3

C9H14N6O (±0.3 kcal/mol)

CO[C@H]1CN[C@@H]1/N=C/NNc1cncnc1: 0.0
CO[C@H]1CN[C@H]1/N=C\NNc1cncnc1: 3.2
CO[C@H]1CN[C@@H]1/N=C\NNc1cncnc1: 3.4
CO[C@H]1CN[C@H]1/N=C/NNc1cncnc1: 3.6

C5H6BrF2N (±0.4 kcal/mol)

N#CC[C@H](Br)CC(F)F: 0.0
N#CCC[C@H](Br)C(F)F: 0.5

C14H27N5OSi (±0.3 kcal/mol)

CN(C)[C@H]1CCC[C@@]1(NC(=O)Nc1cc[nH]n1)[Si](C)(C)C: 0.0
CN(C)[C@H]1CCC[C@]1(NC(=O)Nc1cc[nH]n1)[Si](C)(C)C: 0.6

C17H19N5OS (±0.3 kcal/mol)

O=C(N[C@H]1CSC[C@H]1Cc1ccccn1)c1nnnc2c1CCC2: 0.0
O=C(N[C@H]1CSC[C@@H]1Cc1ccccn1)c1nnnc2c1CCC2: 0.8

C7H13NO (±0.19 kcal/mol)

C1C[C@H]2CCOC[C@H]2N1: 0.0
C1C[C@H]2CCOC[C@@H]2N1: 2.4